## Computed reaction thermochemistry (gas phase, 298.15 K, ±0.4 to 0.9 kcal/mol)

{"reaction": "CSCC#C[SiH3] + chlorine, ClCl -> CSC(Cl)C#C[SiH3] + hydrogen chloride, Cl", "type": "chlorination of a saturated carbon", "delta_h_kcal_per_mol": -25.7}
{"reaction": "CSCC#C[SiH3] + methane, C -> silylacetylene, C#C[SiH3] + CCSC", "type": "exchange of groups with methane", "delta_h_kcal_per_mol": 6.6}
{"reaction": "CSCC#C[SiH3] + chlorine, ClCl -> [SiH3]C#CCSCCl + hydrogen chloride, Cl", "type": "chlorination of a saturated carbon", "delta_h_kcal_per_mol": -27.7}
{"reaction": "CSCC#C[SiH3] + methane, C -> CC#C[SiH3] + dimethyl sulfide, CSC", "type": "exchange of groups with methane", "delta_h_kcal_per_mol": 1.4}
{"reaction": "CSCC#C[SiH3] + hydrogen, [H][H] -> CSCC=C[SiH3]", "type": "hydrogenation of the C#C bond to C=C", "delta_h_kcal_per_mol": -34.2}
{"reaction": "CSCC#C[SiH3] + hydrogen peroxide, OO -> CS(=O)CC#C[SiH3] + water, O", "type": "oxidation of the sulfur atom with hydrogen peroxide", "delta_h_kcal_per_mol": -52.5}
{"reaction": "CSCC#Cc1ccncc1 + methane, C -> (4-pyridyl)acetylene, C#Cc1ccncc1 + CCSC", "type": "exchange of groups with methane", "delta_h_kcal_per_mol": 6.2}
{"reaction": "CSCC#Cc1ccncc1 + hydrogen, [H][H] -> CSCC=Cc1ccncc1", "type": "hydrogenation of the C#C bond to C=C", "delta_h_kcal_per_mol": -41.9}
{"reaction": "CSCC#Cc1ccncc1 + nitric acid, O[N+](=O)[O-] -> CSCC#Cc1ccnc([N+](=O)[O-])c1 + water, O", "type": "nitration of the aromatic ring with nitric acid", "delta_h_kcal_per_mol": -28.2}
{"reaction": "CSCC#Cc1ccncc1 + hydrogen peroxide, OO -> CS(=O)CC#Cc1ccncc1 + water, O", "type": "oxidation of the sulfur atom with hydrogen peroxide", "delta_h_kcal_per_mol": -52.5}
{"reaction": "CSCC#Cc1ccncc1 + chlorine, ClCl -> ClCSCC#Cc1ccncc1 + hydrogen chloride, Cl", "type": "chlorination of a saturated carbon", "delta_h_kcal_per_mol": -27.7}
{"reaction": "CSCC#Cc1ccncc1 + methane, C -> C#CCSC + Cc1ccncc1", "type": "exchange of groups with methane", "delta_h_kcal_per_mol": 7.0}
{"reaction": "CSCC#Cc1ccncc1 + chlorine, ClCl -> CSCC#Cc1ccncc1Cl + hydrogen chloride, Cl", "type": "chlorination of the aromatic ring", "delta_h_kcal_per_mol": -28.5}
{"reaction": "CSCC#Cc1ccncc1 + chlorine, ClCl -> CSCC#Cc1ccnc(Cl)c1 + hydrogen chloride, Cl", "type": "chlorination of the aromatic ring", "delta_h_kcal_per_mol": -30.5}
{"reaction": "C[Si](C)(C)C#CCCl + methane, C -> CC#C[Si](C)(C)C + chloromethane, CCl", "type": "exchange of groups with methane", "delta_h_kcal_per_mol": -0.3}
{"reaction": "C[Si](C)(C)C#CCCl + methane, C -> trimethylsilylacetylene, C#C[Si](C)(C)C + chloroethane, CCCl", "type": "exchange of groups with methane", "delta_h_kcal_per_mol": 2.8}
{"reaction": "C[Si](C)(C)C#CCCl + chlorine, ClCl -> C[Si](C)(C)C#CC(Cl)Cl + hydrogen chloride, Cl", "type": "chlorination of a saturated carbon", "delta_h_kcal_per_mol": -23.8}
{"reaction": "C[Si](C)(C)C#CCCl + hydrogen, [H][H] -> C[Si](C)(C)C=CCCl", "type": "hydrogenation of the C#C bond to C=C", "delta_h_kcal_per_mol": -32.9}
{"reaction": "C[Si](C)(C)C#CCCl + chlorine, ClCl -> C[Si](C)(C#CCCl)CCl + hydrogen chloride, Cl", "type": "chlorination of a saturated carbon", "delta_h_kcal_per_mol": -25.4}
{"reaction": "C[Si](C)(C)C#CCCl + water, O -> C[Si](C)(C)C#CCO + hydrogen chloride, Cl", "type": "exchange of chlorine for hydroxyl", "delta_h_kcal_per_mol": 4.9}
{"reaction": "C[Si](C)(C)CC#CC=O + chlorine, ClCl -> C[Si](C)(CCl)CC#CC=O + hydrogen chloride, Cl", "type": "chlorination of a saturated carbon", "delta_h_kcal_per_mol": -25.0}
{"reaction": "C[Si](C)(C)CC#CC=O + hydroxylamine, NO -> C[Si](C)(C)CC#CC=NO + water, O", "type": "oxime formation", "delta_h_kcal_per_mol": -15.3}
{"reaction": "C[Si](C)(C)CC#CC=O + methane, C -> formylacetylene, C#CC=O + CC[Si](C)(C)C", "type": "exchange of groups with methane", "delta_h_kcal_per_mol": 13.1}
{"reaction": "C[Si](C)(C)CC#CC=O + water, O -> C[Si](C)(C)CC#CC(O)O", "type": "hydration of the carbonyl group", "delta_h_kcal_per_mol": -4.3}
{"reaction": "C[Si](C)(C)CC#CC=O + hydrogen peroxide, OO -> C[Si](C)(C)CC#CC(=O)O + water, O", "type": "oxidation of the C(=O)-H group with hydrogen peroxide", "delta_h_kcal_per_mol": -86.2}
{"reaction": "C[Si](C)(C)CC#CC=O + hydrogen, [H][H] -> C[Si](C)(C)CC=CC=O", "type": "hydrogenation of the C#C bond to C=C", "delta_h_kcal_per_mol": -43.8}
{"reaction": "C[Si](C)(C)CC#CC=O + hydrogen, [H][H] -> C[Si](C)(C)CC#CCO", "type": "hydrogenation of the C=O bond", "delta_h_kcal_per_mol": -16.9}
{"reaction": "C[Si](C)(C)CC#CC=O + hydrogen cyanide, C#N -> C[Si](C)(C)CC#CC(O)C#N", "type": "addition of hydrogen cyanide to the carbonyl group", "delta_h_kcal_per_mol": -10.2}
{"reaction": "C[Si](C)(C)CC#CS(C)(=O)=O + methane, C -> methylsulfonylacetylene, C#CS(C)(=O)=O + CC[Si](C)(C)C", "type": "exchange of groups with methane", "delta_h_kcal_per_mol": 14.4}
{"reaction": "C[Si](C)(C)CC#CS(C)(=O)=O + hydrogen, [H][H] -> C[Si](C)(C)CC=CS(C)(=O)=O", "type": "hydrogenation of the C#C bond to C=C", "delta_h_kcal_per_mol": -45.8}
{"reaction": "C[Si](C)(C)CC#CS(C)(=O)=O + methane, C -> CC#CS(C)(=O)=O + C[Si](C)(C)C", "type": "exchange of groups with methane", "delta_h_kcal_per_mol": 4.2}
{"reaction": "C[Si](C)(C)CC#CS(C)(=O)=O + chlorine, ClCl -> C[Si](C)(CCl)CC#CS(C)(=O)=O + hydrogen chloride, Cl", "type": "chlorination of a saturated carbon", "delta_h_kcal_per_mol": -25.5}
{"reaction": "C[Si](C)(C)CC#CS(C)(=O)=O + chlorine, ClCl -> C[Si](C)(C)CC#CS(=O)(=O)CCl + hydrogen chloride, Cl", "type": "chlorination of a saturated carbon", "delta_h_kcal_per_mol": -23.0}
{"reaction": "C[Si](C)(C)CC#Cc1ccc(Cl)cc1 + chlorine, ClCl -> C[Si](C)(C)C(Cl)C#Cc1ccc(Cl)cc1 + hydrogen chloride, Cl", "type": "chlorination of a saturated carbon", "delta_h_kcal_per_mol": -25.6}
{"reaction": "C[Si](C)(C)CC#Cc1ccc(Cl)cc1 + methane, C -> CC#Cc1ccc(Cl)cc1 + C[Si](C)(C)C", "type": "exchange of groups with methane", "delta_h_kcal_per_mol": 3.0}
{"reaction": "C[Si](C)(C)CC#Cc1ccc(Cl)cc1 + nitric acid, O[N+](=O)[O-] -> C[Si](C)(C)CC#Cc1ccc(Cl)c([N+](=O)[O-])c1 + water, O", "type": "nitration of the aromatic ring with nitric acid", "delta_h_kcal_per_mol": -23.1}
{"reaction": "C[Si](C)(C)CC#Cc1ccc(Cl)cc1 + methane, C -> C#CC[Si](C)(C)C + Cc1ccc(Cl)cc1", "type": "exchange of groups with methane", "delta_h_kcal_per_mol": 8.1}
{"reaction": "C[Si](C)(C)CC#Cc1ccc(Cl)cc1 + chlorine, ClCl -> C[Si](C)(C)CC#Cc1ccc(Cl)c(Cl)c1 + hydrogen chloride, Cl", "type": "chlorination of the aromatic ring", "delta_h_kcal_per_mol": -27.1}
{"reaction": "C[Si](C)(C)CC#Cc1ccc(Cl)cc1 + hydrogen, [H][H] -> C[Si](C)(C)CC=Cc1ccc(Cl)cc1", "type": "hydrogenation of the C#C bond to C=C", "delta_h_kcal_per_mol": -37.9}
{"reaction": "C[Si](C)(C)CC#Cc1ccc(Cl)cc1 + chlorine, ClCl -> C[Si](C)(C)CC#Cc1ccc(Cl)cc1Cl + hydrogen chloride, Cl", "type": "chlorination of the aromatic ring", "delta_h_kcal_per_mol": -28.8}
{"reaction": "C[Si](C)(C)CC#Cc1ccc(Cl)cc1 + nitric acid, O[N+](=O)[O-] -> C[Si](C)(C)CC#Cc1ccc(Cl)cc1[N+](=O)[O-] + water, O", "type": "nitration of the aromatic ring with nitric acid", "delta_h_kcal_per_mol": -26.3}
{"reaction": "Cc1ccc(C#CCC#N)cc1 + water, O -> Cc1ccc(C#CCC(N)=O)cc1", "type": "addition of water to the C≡N bond", "delta_h_kcal_per_mol": -22.0}
{"reaction": "Cc1ccc(C#CCC#N)cc1 + chlorine, ClCl -> N#CCC#Cc1ccc(CCl)cc1 + hydrogen chloride, Cl", "type": "chlorination of a saturated carbon", "delta_h_kcal_per_mol": -26.7}
{"reaction": "Cc1ccc(C#CCC#N)cc1 + nitric acid, O[N+](=O)[O-] -> Cc1ccc(C#CCC#N)c([N+](=O)[O-])c1 + water, O", "type": "nitration of the aromatic ring with nitric acid", "delta_h_kcal_per_mol": -26.4}
{"reaction": "Cc1ccc(C#CCC#N)cc1 + methane, C -> CC#Cc1ccc(C)cc1 + acetonitrile, CC#N", "type": "exchange of groups with methane", "delta_h_kcal_per_mol": -3.2}
{"reaction": "Cc1ccc(C#CCC#N)cc1 + chlorine, ClCl -> Cc1ccc(C#CC(Cl)C#N)cc1 + hydrogen chloride, Cl", "type": "chlorination of a saturated carbon", "delta_h_kcal_per_mol": -20.7}
{"reaction": "Cc1ccc(C#CCC#N)cc1 + chlorine, ClCl -> Cc1ccc(C#CCC#N)c(Cl)c1 + hydrogen chloride, Cl", "type": "chlorination of the aromatic ring", "delta_h_kcal_per_mol": -28.8}
{"reaction": "Cc1ccc(C#CCC#N)cc1 + nitric acid, O[N+](=O)[O-] -> Cc1ccc(C#CCC#N)cc1[N+](=O)[O-] + water, O", "type": "nitration of the aromatic ring with nitric acid", "delta_h_kcal_per_mol": -27.6}
{"reaction": "Cc1ccc(C#CCC#N)cc1 + chlorine, ClCl -> Cc1ccc(C#CCC#N)cc1Cl + hydrogen chloride, Cl", "type": "chlorination of the aromatic ring", "delta_h_kcal_per_mol": -29.6}
{"reaction": "Cc1ccc(C#CCC(N)=O)cc1 + water, O -> Cc1ccc(C#CCC(=O)O)cc1 + ammonia, N", "type": "hydrolysis of the C(=O)-N bond", "delta_h_kcal_per_mol": 4.0}
{"reaction": "Cc1ccc(C#CCC(N)=O)cc1 + nitric acid, O[N+](=O)[O-] -> Cc1ccc(C#CCC(N)=O)cc1[N+](=O)[O-] + water, O", "type": "nitration of the aromatic ring with nitric acid", "delta_h_kcal_per_mol": -27.6}
{"reaction": "Cc1ccc(C#CCC(N)=O)cc1 + nitric acid, O[N+](=O)[O-] -> Cc1ccc(C#CCC(N)=O)c([N+](=O)[O-])c1 + water, O", "type": "nitration of the aromatic ring with nitric acid", "delta_h_kcal_per_mol": -28.9}
{"reaction": "Cc1ccc(C#CCC(N)=O)cc1 + methane, C -> CC#Cc1ccc(C)cc1 + acetamide, CC(N)=O", "type": "exchange of groups with methane", "delta_h_kcal_per_mol": 2.8}
{"reaction": "Cc1ccc(C#CCC(N)=O)cc1 + chlorine, ClCl -> NC(=O)CC#Cc1ccc(CCl)cc1 + hydrogen chloride, Cl", "type": "chlorination of a saturated carbon", "delta_h_kcal_per_mol": -26.8}
{"reaction": "Cc1ccc(C#CCC(N)=O)cc1 + chlorine, ClCl -> Cc1ccc(C#CC(Cl)C(N)=O)cc1 + hydrogen chloride, Cl", "type": "chlorination of a saturated carbon", "delta_h_kcal_per_mol": -22.8}
{"reaction": "Cc1ccc(C#CCC(N)=O)cc1 + chlorine, ClCl -> Cc1ccc(C#CCC(N)=O)c(Cl)c1 + hydrogen chloride, Cl", "type": "chlorination of the aromatic ring", "delta_h_kcal_per_mol": -30.1}
{"reaction": "Cc1ccc(C#CCC(N)=O)cc1 + methane, C -> C#CCC(N)=O + Cc1ccc(C)cc1", "type": "exchange of groups with methane", "delta_h_kcal_per_mol": 8.7}